## Computed electron affinities of radicals (gas phase, 298.15 K, ±0.5 kcal/mol)

| radical | anion | electron affinity (kcal/mol) |
| --- | --- | --- |
| N#C[CH]C=Cc1cccc(C(F)(F)F)c1 | N#C[CH-]C=Cc1cccc(C(F)(F)F)c1 | 53.3 |
| [O]C(=O)c1nnc(F)s1 | O=C([O-])c1nnc(F)s1 | 102.7 |